Computed conformers (gas phase, atoms numbered as in the SMILES, hydrogens last, ±0.4 kJ/mol):

C[Si](C)(C)c1nnn(C(=O)O)c1C(=O)Nc1nnon1:

conformer: shape | energy above the lowest (kJ/mol)
1: C1-Si2-C5-N6 117°; N7-N8-C9-O10 180°; N8-C9-O11-H30 0°; N8-C12-C13-O14 180°; C12-C13-N15-C16 -180°; hydrogen bond O11-H···N7 1.90 Å; hydrogen bond N15-H···O10 1.74 Å | 0.00
2: C1-Si2-C5-N6 115°; N7-N8-C9-O10 -179°; N8-C9-O11-H30 0°; N8-C12-C13-O14 -175°; C12-C13-N15-C16 178°; hydrogen bond O11-H···N7 1.90 Å; hydrogen bond N15-H···O10 1.74 Å | 4.70
3: C1-Si2-C5-N6 -25°; N7-N8-C9-O10 -179°; N8-C9-O11-H30 0°; N8-C12-C13-O14 -115°; C12-C13-N15-C16 -2°; hydrogen bond O11-H···N7 2.00 Å | 10.22
4: C1-Si2-C5-N6 166°; N7-N8-C9-O10 -177°; N8-C9-O11-H30 -1°; N8-C12-C13-O14 102°; C12-C13-N15-C16 6°; hydrogen bond O11-H···N7 2.02 Å | 14.40
5: C1-Si2-C5-N6 1°; N7-N8-C9-O10 -179°; N8-C9-O11-H30 -180°; N8-C12-C13-O14 179°; C12-C13-N15-C16 180°; hydrogen bond N15-H···O10 1.73 Å | 17.44

C#CCC(=O)CC(=O)CN:

1: C2-C3-C4-O5 -155°; C3-C4-C6-C7 53°; C4-C6-C7-O8 24°; C6-C7-C9-N10 -176°; C7-C9-N10-H18 61° | 0.00
2: C2-C3-C4-O5 120°; C3-C4-C6-C7 -87°; C4-C6-C7-O8 75°; C6-C7-C9-N10 175°; C7-C9-N10-H18 -62° | 2.52
3: C2-C3-C4-O5 143°; C3-C4-C6-C7 -156°; C4-C6-C7-O8 -113°; C6-C7-C9-N10 -22°; C7-C9-N10-H18 -81° | 3.25
4: C2-C3-C4-O5 142°; C3-C4-C6-C7 -164°; C4-C6-C7-O8 98°; C6-C7-C9-N10 171°; C7-C9-N10-H18 45° | 4.38
5: C2-C3-C4-O5 146°; C3-C4-C6-C7 -165°; C4-C6-C7-O8 103°; C6-C7-C9-N10 11°; C7-C9-N10-H18 -163° | 4.65

N#CC/C=C/C=C/OC(F)(F)F:

1: C2-C3-C4-C5 0°; C4-C5-C6-C7 180°; C6-C7-O8-C9 -179°; C7-O8-C9-F10 180° | 0.00
2: C2-C3-C4-C5 121°; C4-C5-C6-C7 -180°; C6-C7-O8-C9 180°; C7-O8-C9-F10 180° | 4.17
3: C2-C3-C4-C5 0°; C4-C5-C6-C7 -180°; C6-C7-O8-C9 0°; C7-O8-C9-F10 61° | 4.76
4: C2-C3-C4-C5 122°; C4-C5-C6-C7 180°; C6-C7-O8-C9 0°; C7-O8-C9-F10 60° | 9.22
5: C2-C3-C4-C5 1°; C4-C5-C6-C7 -38°; C6-C7-O8-C9 175°; C7-O8-C9-F10 -179° | 12.16

Cc1nncc(NO)c1C/N=C\c1cnc2c(c1)CCCC2:

1: C5-C6-N7-O8 -145°; C6-N7-O8-H28 -96°; C6-C9-C10-N11 40°; C9-C10-N11-C12 59°; N11-C12-C13-C14 70°; hydrogen bond O8-H···N11 1.94 Å | 0.00
2: C5-C6-N7-O8 21°; C6-N7-O8-H28 -121°; C6-C9-C10-N11 54°; C9-C10-N11-C12 95°; N11-C12-C13-C14 68°; hydrogen bond N7-H···N11 2.08 Å | 0.90
3: C5-C6-N7-O8 -20°; C6-N7-O8-H28 121°; C6-C9-C10-N11 -55°; C9-C10-N11-C12 -139°; N11-C12-C13-C14 143°; hydrogen bond N7-H···N11 2.08 Å | 2.23
4: C5-C6-N7-O8 -37°; C6-N7-O8-H28 122°; C6-C9-C10-N11 32°; C9-C10-N11-C12 100°; N11-C12-C13-C14 135°; hydrogen bond N7-H···N11 2.10 Å | 7.12

NCNC(=O)NB(O)O:

1: H10-N1-C2-N3 58°; N1-C2-N3-C4 67°; C2-N3-C4-O5 6°; N3-C4-N6-B7 180°; C4-N6-B7-O8 179°; hydrogen bond O9-H···O5 1.86 Å | 0.00
2: H10-N1-C2-N3 56°; N1-C2-N3-C4 68°; C2-N3-C4-O5 3°; N3-C4-N6-B7 1°; C4-N6-B7-O8 1°; hydrogen bond N3-H···O8 2.01 Å | 26.23
3: H10-N1-C2-N3 56°; N1-C2-N3-C4 73°; C2-N3-C4-O5 -6°; N3-C4-N6-B7 27°; C4-N6-B7-O8 178° | 26.76
4: H10-N1-C2-N3 -76°; N1-C2-N3-C4 75°; C2-N3-C4-O5 -4°; N3-C4-N6-B7 31°; C4-N6-B7-O8 176° | 34.83

C=C[C@@H]1CNCC[C@@H](NC(=O)c2ncno2)[C@@H]1SCSC:

1: C1-C2-C3-C4 -121°; C7-C8-N9-C10 67°; C8-N9-C10-O11 -10°; N9-C10-C12-N13 4°; C8-C17-S18-C19 130° | 0.00
2: C1-C2-C3-C4 -100°; C7-C8-N9-C10 -72°; C8-N9-C10-O11 4°; N9-C10-C12-N13 1°; C8-C17-S18-C19 175° | 2.41
3: C1-C2-C3-C4 -122°; C7-C8-N9-C10 61°; C8-N9-C10-O11 -4°; N9-C10-C12-N13 0°; C8-C17-S18-C19 -65° | 6.82
4: C1-C2-C3-C4 -120°; C7-C8-N9-C10 -90°; C8-N9-C10-O11 7°; N9-C10-C12-N13 5°; C8-C17-S18-C19 134° | 7.49
5: C1-C2-C3-C4 -124°; C7-C8-N9-C10 65°; C8-N9-C10-O11 -7°; N9-C10-C12-N13 -178°; C8-C17-S18-C19 141° | 7.79